Relaxed molecules, computed positions (Å). Atoms in the order of the SMILES, hydrogens last

**C#CC(=O)CC(=O)C(F)F**

{"atoms": ["C", "C", "C", "O", "C", "C", "O", "C", "F", "F", "H", "H", "H", "H"],
 "positions": [[2.447, -2.127, 1.328], [1.443, -1.51, 1.068], [0.252, -0.763, 0.711], [-0.62, -0.52, 1.516], [0.165, -0.324, -0.733], [-1.104, 0.454, -0.992], [-1.954, 0.089, -1.76], [-1.3, 1.761, -0.212], [-1.861, 2.682, -1.015], [-0.089, 2.235, 0.187], [3.322, -2.673, 1.579], [1.042, 0.283, -0.962], [0.179, -1.201, -1.381], [-1.924, 1.612, 0.666]]}

Double bonds: C3=O4, C6=O7
Triple bond: C1#C2

Angles: C1–C2–C3 178°, C2–C3–O4 122°, C2–C3–C5 116°, O4–C3–C5 122°, C3–C5–C6 111°, C5–C6–O7 123°, C5–C6–C8 117°, O7–C6–C8 120°, C6–C8–F9 109°, C6–C8–F10 109°, F9–C8–F10 108°

**CC(=O)N[C@H]1CCC1=O**

{"atoms": ["C", "C", "O", "N", "C", "C", "C", "C", "O", "H", "H", "H", "H", "H", "H", "H", "H", "H"],
 "positions": [[1.154, 2.267, -1.408], [0.396, 1.217, -0.643], [-0.723, 1.404, -0.194], [1.021, 0.021, -0.473], [0.315, -1.059, 0.151], [-0.208, -0.901, 1.608], [-1.631, -1.334, 1.167], [-1.152, -1.298, -0.282], [-1.673, -1.417, -1.351], [1.072, 3.212, -0.88], [0.685, 2.385, -2.384], [2.203, 2.015, -1.547], [1.906, -0.143, -0.915], [0.889, -1.977, 0.02], [0.278, -1.549, 2.332], [-0.171, 0.129, 1.942], [-1.926, -2.335, 1.479], [-2.434, -0.634, 1.378]]}

Double bonds: C2=O3, C8=O9

Angles: C1–C2–O3 123°, C1–C2–N4 116°, O3–C2–N4 121°, C2–N4–C5 119°, N4–C5–C6 120°, N4–C5–C8 117°, C6–C5–C8 88°, C5–C6–C7 91°, C6–C7–C8 89°, C5–C8–C7 92°, C5–C8–O9 133°, C7–C8–O9 135°

**NC[SiH2]OCC(F)F**

{"atoms": ["N", "C", "Si", "O", "C", "C", "F", "F", "H", "H", "H", "H", "H", "H", "H", "H", "H"],
 "positions": [[1.314, 1.333, 0.571], [0.857, 0.64, 1.787], [0.288, -1.072, 1.312], [-0.813, -1.026, 0.088], [-0.47, -0.878, -1.27], [-1.435, 0.095, -1.892], [-1.209, 0.156, -3.227], [-1.231, 1.346, -1.392], [0.518, 1.618, 0.016], [1.816, 2.177, 0.807], [0.094, 1.183, 2.356], [1.713, 0.512, 2.456], [1.458, -1.86, 0.872], [-0.398, -1.732, 2.437], [-0.568, -1.833, -1.789], [0.544, -0.496, -1.411], [-2.478, -0.164, -1.718]]}

Angles: N1–C2–Si3 108°, C2–Si3–O4 112°, Si3–O4–C5 124°, O4–C5–C6 108°, C5–C6–F7 109°, C5–C6–F8 110°, F7–C6–F8 107°

**CO/C(CC(C)C)=N\CCl**

{"atoms": ["C", "O", "C", "C", "C", "C", "C", "N", "C", "Cl", "H", "H", "H", "H", "H", "H", "H", "H", "H", "H", "H", "H", "H", "H"],
 "positions": [[2.094, -1.959, -0.247], [0.685, -2.088, -0.087], [-0.106, -0.992, -0.125], [0.537, 0.353, -0.306], [-0.399, 1.541, -0.109], [-0.775, 1.709, 1.357], [0.266, 2.804, -0.641], [-1.37, -1.114, -0.041], [-1.893, -2.442, 0.099], [-1.884, -3.334, -1.468], [2.471, -2.975, -0.289], [2.343, -1.445, -1.173], [2.544, -1.441, 0.598], [1.385, 0.446, 0.377], [0.958, 0.378, -1.316], [-1.308, 1.346, -0.679], [-1.453, 2.552, 1.485], [-1.265, 0.817, 1.742], [0.117, 1.907, 1.958], [-0.381, 3.669, -0.503], [1.201, 3.002, -0.112], [0.493, 2.718, -1.704], [-1.326, -3.059, 0.793], [-2.934, -2.391, 0.39]]}

Double bond: C3=N8

Angles: C1–O2–C3 120°, O2–C3–C4 119°, O2–C3–N8 120°, C4–C3–N8 121°, C3–C4–C5 115°, C4–C5–C6 111°, C4–C5–C7 109°, C6–C5–C7 111°, C3–N8–C9 117°, N8–C9–Cl10 112°

C3=N8 Z: O2 and C9 on the same side

**C=CCC/C(O)=C/c1ccc(N)cc1**

{"atoms": ["C", "C", "C", "C", "C", "O", "C", "C", "C", "C", "C", "N", "C", "C", "H", "H", "H", "H", "H", "H", "H", "H", "H", "H", "H", "H", "H", "H", "H"],
 "positions": [[2.663, 0.754, -2.594], [2.521, 1.865, -1.874], [3.065, 2.053, -0.493], [1.953, 2.261, 0.545], [1.062, 1.07, 0.668], [1.762, -0.033, 1.064], [-0.249, 1.066, 0.391], [-1.128, -0.11, 0.495], [-2.035, -0.41, -0.528], [-2.869, -1.513, -0.457], [-2.828, -2.367, 0.647], [-3.62, -3.519, 0.688], [-1.939, -2.075, 1.68], [-1.111, -0.962, 1.605], [3.207, -0.096, -2.205], [2.239, 0.666, -3.584], [1.957, 2.695, -2.288], [3.719, 2.928, -0.471], [3.663, 1.188, -0.212], [2.409, 2.461, 1.517], [1.344, 3.126, 0.281], [1.177, -0.798, 1.017], [-0.675, 1.986, 0.014], [-2.08, 0.235, -1.396], [-3.555, -1.724, -1.268], [-3.82, -3.846, 1.619], [-4.462, -3.456, 0.14], [-1.904, -2.715, 2.553], [-0.464, -0.731, 2.443]]}

Double bonds: C1=C2, C5=C7
Aromatic bonds: C8:C9, C8:C14, C9:C10, C10:C11, C11:C13, C13:C14

Angles: C1–C2–C3 124°, C2–C3–C4 112°, C3–C4–C5 112°, C4–C5–O6 111°, C4–C5–C7 125°, O6–C5–C7 124°, C5–C7–C8 125°, C7–C8–C9 120°, C7–C8–C14 122°, C9–C8–C14 117°, C8–C9–C10 122°, C9–C10–C11 121°, C10–C11–N12 121°, C10–C11–C13 118°, N12–C11–C13 121°, C11–C13–C14 121°, C8–C14–C13 122°

C5=C7 Z: O6 and C8 on the same side

**C=C[C@H](NC(C)=O)OC(=O)Cc1cccs1**

{"atoms": ["C", "C", "C", "N", "C", "C", "O", "O", "C", "O", "C", "C", "C", "C", "C", "S", "H", "H", "H", "H", "H", "H", "H", "H", "H", "H", "H", "H", "H"],
 "positions": [[-0.711, -1.31, 1.804], [-0.462, -0.065, 2.199], [-0.136, 1.077, 1.283], [-1.123, 2.093, 1.395], [-0.961, 3.398, 0.978], [0.451, 3.857, 0.717], [-1.922, 4.131, 0.867], [-0.088, 0.618, -0.089], [1.126, 0.294, -0.573], [2.16, 0.446, 0.023], [1.001, -0.305, -1.955], [0.372, -1.665, -1.875], [0.982, -2.841, -1.534], [0.077, -3.936, -1.478], [-1.203, -3.566, -1.778], [-1.312, -1.894, -2.124], [-0.941, -2.076, 2.53], [-0.692, -1.594, 0.761], [-0.488, 0.202, 3.249], [0.844, 1.481, 1.523], [-2.086, 1.798, 1.445], [1.057, 3.771, 1.618], [0.923, 3.257, -0.06], [0.411, 4.894, 0.406], [2.001, -0.378, -2.373], [0.402, 0.36, -2.577], [2.039, -2.912, -1.327], [0.363, -4.946, -1.236], [-2.082, -4.188, -1.824]]}

Double bonds: C1=C2, C5=O7, C9=O10
Aromatic bonds: C12:C13, C12:S16, C13:C14, C14:C15, C15:S16

Angles: C1–C2–C3 125°, C2–C3–N4 110°, C2–C3–O8 110°, N4–C3–O8 109°, C3–N4–C5 125°, N4–C5–C6 117°, N4–C5–O7 120°, C6–C5–O7 123°, C3–O8–C9 117°, O8–C9–O10 125°, O8–C9–C11 110°, O10–C9–C11 125°, C9–C11–C12 110°, C11–C12–C13 127°, C11–C12–S16 122°, C13–C12–S16 111°, C12–C13–C14 113°, C13–C14–C15 112°, C14–C15–S16 112°, C12–S16–C15 92°

C3 [C@H]: H20, N4, O8 anticlockwise seen from C2